**Reaction enthalpies from bond strengths (calculated, gas phase, 298.15 K, bond dissociation enthalpies in kcal/mol, ±0.6 kcal/mol)**

C=CCNCC + O → C=CCO + CCN
Broken: C-N in C=CCNCC 67.8, O-H in O 118.6
Formed: C-O in C=CCO 79.2, N-H in CCN 99.5
ΔH = 186.4 - 178.7 = 7.7 kcal/mol

O=C(OCCc1ccccc1)C(O)F + CCl → CC(=O)OCCc1ccccc1 + OC(F)Cl
Broken: C-C in O=C(OCCc1ccccc1)C(O)F 90.7, C-Cl in CCl 83.6
Formed: C-C in CC(=O)OCCc1ccccc1 94.3, C-Cl in OC(F)Cl 85.6
ΔH = 174.3 - 179.9 = -5.6 kcal/mol

CC(C)(C)CNC(=O)OCCN + CCl → CCCOC(=O)NCC(C)(C)C + NCl
Broken: C-N in CC(C)(C)CNC(=O)OCCN 86.9, C-Cl in CCl 83.6
Formed: C-C in CCCOC(=O)NCC(C)(C)C 90.8, N-Cl in NCl 61.3
ΔH = 170.5 - 152.1 = 18.4 kcal/mol